Conformers, calculated (isolated molecules, atoms numbered as in the SMILES, hydrogens last, ±0.4 kJ/mol):

OCC[C@@H]1CC[C@H](F)CC1:

conformer: shape | energy above the lowest (kJ/mol)
1: H11-O1-C2-C3 177°; O1-C2-C3-C4 58°; C2-C3-C4-C5 -178°; C3 on C4 equatorial; F8 on C7 axial | 0.0
2: H11-O1-C2-C3 -62°; O1-C2-C3-C4 -57°; C2-C3-C4-C5 -62°; C3 on C4 equatorial; F8 on C7 axial | 1.0
3: H11-O1-C2-C3 58°; O1-C2-C3-C4 -178°; C2-C3-C4-C5 -64°; C3 on C4 equatorial; F8 on C7 axial | 3.2
4: H11-O1-C2-C3 177°; O1-C2-C3-C4 174°; C2-C3-C4-C5 -174°; C3 on C4 equatorial; F8 on C7 axial | 3.2
5: H11-O1-C2-C3 -60°; O1-C2-C3-C4 -73°; C2-C3-C4-C5 -172°; C3 on C4 equatorial; F8 on C7 axial | 5.4

FC(F)(F)OCC(=S)[C@H]1CO1:

1: F1-C2-O5-C6 62°; C2-O5-C6-C7 -169°; O5-C6-C7-S8 -121°; C6-C7-C9-C10 -53° | 0.0
2: F1-C2-O5-C6 59°; C2-O5-C6-C7 84°; O5-C6-C7-S8 -130°; C6-C7-C9-C10 -50° | 0.8
3: F1-C2-O5-C6 58°; C2-O5-C6-C7 -85°; O5-C6-C7-S8 148°; C6-C7-C9-C10 -133° | 9.0
4: F1-C2-O5-C6 59°; C2-O5-C6-C7 166°; O5-C6-C7-S8 135°; C6-C7-C9-C10 -117° | 9.7

O=C(O)C(=O)C(=O)[N+](=O)[O-]:

1: O1-C2-O3-H11 179°; O1-C2-C4-O5 -173°; C2-C4-C6-O7 -108°; C4-C6-N8-O9 8°; hydrogen bond O3-H···O5 2.20 Å | 0.0
2: O1-C2-O3-H11 1°; O1-C2-C4-O5 163°; C2-C4-C6-O7 115°; C4-C6-N8-O9 173° | 0.7
3: O1-C2-O3-H11 1°; O1-C2-C4-O5 12°; C2-C4-C6-O7 -113°; C4-C6-N8-O9 5° | 7.0

COc1ccc(C(=S)CC2CC2)cc1:

1: C1-O2-C3-C4 1°; C5-C6-C7-S8 -10°; C6-C7-C9-C10 -72°; C7-C9-C10-C11 -148° | 0.0
2: C1-O2-C3-C4 -179°; C5-C6-C7-S8 -21°; C6-C7-C9-C10 -84°; C7-C9-C10-C11 85° | 4.1
3: C1-O2-C3-C4 2°; C5-C6-C7-S8 -22°; C6-C7-C9-C10 -86°; C7-C9-C10-C11 153° | 4.2

C(=C/c1cccs1)/c1ccccc1:

1: C1-C2-C3-C4 -179°; C2-C1-C8-C9 -96° | 0.0
2: C1-C2-C3-C4 26°; C2-C1-C8-C9 -134° | 1.7

C(=C\c1cccs1)/c1ccccc1:

1: C1-C2-C3-C4 -179°; C2-C1-C8-C9 0° | 0.0
2: C1-C2-C3-C4 -18°; C2-C1-C8-C9 -16° | 5.2